Electron affinities of radicals (calculated, gas phase, 298.15 K, ±0.6 kcal/mol):

radical,anion,electron affinity (kcal/mol)
[CH2]S(=O)(=O)c1cccc(C(=O)OCC)c1,[CH2-]S(=O)(=O)c1cccc(C(=O)OCC)c1,58.3